Computed heats of reaction (isolated molecules, 298.15 K, ±0.6 kcal/mol)

reaction: heat of reaction (kcal/mol) | Gibbs energy of reaction (kcal/mol)
- COC[SiH2]OCN + chlorine, ClCl → COC(Cl)[SiH2]OCN + hydrogen chloride, Cl: -33.5 | -32.7